Vibrations, calculated (gas phase, harmonic)

C=C[C@H](CC#N)N/C=C/N(C)C, C9H15N3

Frequencies (harmonic, cm-1): 26, 46, 53, 68, 104, 129, 154, 204, 250, 255, 286, 300, 331, 352, 367, 382, 435, 472, 484, 588, 656, 730, 763, 810, 848, 876, 907, 938, 945, 956, 1020, 1051, 1081, 1100, 1125, 1126, 1164, 1179, 1191, 1242, 1265, 1296, 1310, 1329, 1335, 1358, 1366, 1375, 1445, 1464, 1466, 1469, 1491, 1498, 1502, 1514, 1528, 1692, 1724, 2295, 2953, 2970, 3054, 3075, 3081, 3082, 3128, 3129, 3131, 3139, 3147, 3150, 3192, 3236, 3508
Zero-point energy: 608 kJ/mol
Entropy at 298.15 K (vibrations below 60 cm^-1 counted as 60): 492.8 J/(mol K)
Rotational constants (GHz): 1.578, 0.417, 0.388

C=CC(F)(F)[C@]1(N(C)c2nnsn2)Cc2nsnc21, C9H8F2N6S2

Frequencies (harmonic, cm-1): 35, 48, 59, 83, 94, 111, 132, 150, 180, 192, 218, 259, 289, 294, 299, 302, 339, 362, 388, 446, 498, 524, 534, 544, 568, 619, 629, 658, 690, 726, 745, 753, 758, 768, 811, 836, 866, 894, 937, 973, 1005, 1008, 1018, 1024, 1071, 1108, 1129, 1155, 1160, 1178, 1222, 1233, 1242, 1262, 1325, 1326, 1400, 1415, 1444, 1457, 1467, 1480, 1494, 1515, 1542, 1582, 1697, 3046, 3109, 3126, 3164, 3170, 3177, 3204, 3259
Zero-point energy: 471 kJ/mol
Entropy at 298.15 K (vibrations below 60 cm^-1 counted as 60): 552.4 J/(mol K)
Rotational constants (GHz): 0.619, 0.227, 0.203

N#C[C@](N)(C[C@H]1CO1)c1ccc(Cl)cc1, C11H11ClN2O

Frequencies (harmonic, cm-1): 37, 43, 68, 92, 119, 134, 184, 211, 220, 271, 311, 336, 339, 381, 416, 422, 433, 453, 525, 537, 622, 640, 662, 739, 754, 828, 846, 848, 852, 879, 900, 943, 974, 992, 1019, 1036, 1043, 1103, 1118, 1122, 1142, 1147, 1163, 1184, 1203, 1211, 1264, 1289, 1308, 1331, 1335, 1357, 1432, 1457, 1487, 1530, 1537, 1620, 1644, 1660, 2274, 3049, 3106, 3118, 3141, 3191, 3200, 3215, 3216, 3216, 3494, 3584
Zero-point energy: 530 kJ/mol
Entropy at 298.15 K (vibrations below 60 cm^-1 counted as 60): 497.2 J/(mol K)
Rotational constants (GHz): 0.927, 0.292, 0.273

N#C[C@](N)(C[C@@H]1CO1)c1ccc(Cl)cc1, C11H11ClN2O

Frequencies (harmonic, cm-1): 31, 45, 62, 100, 122, 144, 172, 218, 220, 268, 326, 337, 366, 388, 402, 417, 446, 471, 523, 542, 599, 640, 701, 733, 749, 789, 844, 852, 861, 870, 929, 940, 967, 975, 995, 1034, 1040, 1100, 1119, 1123, 1128, 1166, 1170, 1191, 1200, 1240, 1273, 1293, 1311, 1314, 1331, 1368, 1430, 1453, 1468, 1529, 1534, 1620, 1644, 1663, 2273, 3054, 3111, 3117, 3145, 3187, 3204, 3214, 3215, 3218, 3505, 3599
Zero-point energy: 530 kJ/mol
Entropy at 298.15 K (vibrations below 60 cm^-1 counted as 60): 496.0 J/(mol K)
Rotational constants (GHz): 1.297, 0.244, 0.227

C=CCCC(=N)CCO, C7H13NO

Frequencies (harmonic, cm-1): 35, 46, 90, 112, 188, 200, 271, 322, 372, 428, 447, 509, 615, 628, 651, 765, 809, 880, 900, 940, 943, 968, 996, 1016, 1043, 1066, 1084, 1111, 1151, 1215, 1233, 1244, 1265, 1320, 1326, 1356, 1366, 1402, 1437, 1452, 1461, 1465, 1481, 1496, 1511, 1694, 1696, 3015, 3024, 3029, 3042, 3069, 3077, 3092, 3097, 3139, 3146, 3237, 3456, 3734
Zero-point energy: 509 kJ/mol
Entropy at 298.15 K (vibrations below 60 cm^-1 counted as 60): 416.4 J/(mol K)
Rotational constants (GHz): 2.341, 0.989, 0.864

CCO[C@H](C)Oc1ccnnc1, C8H12N2O2

Frequencies (harmonic, cm-1): 35, 61, 67, 125, 154, 214, 236, 248, 268, 307, 344, 394, 403, 502, 537, 630, 659, 681, 759, 823, 830, 856, 857, 932, 934, 970, 983, 1010, 1061, 1062, 1106, 1122, 1130, 1180, 1194, 1198, 1205, 1296, 1313, 1327, 1382, 1402, 1408, 1413, 1432, 1441, 1480, 1494, 1495, 1503, 1511, 1535, 1610, 1621, 3029, 3051, 3062, 3064, 3076, 3133, 3137, 3150, 3151, 3189, 3192, 3235
Zero-point energy: 522 kJ/mol
Entropy at 298.15 K (vibrations below 60 cm^-1 counted as 60): 448.6 J/(mol K)
Rotational constants (GHz): 1.638, 0.573, 0.493